Bond strengths (computed, isolated molecules, 298.15 K, some bonds left out, from a machine-learned potential, ±0.02 eV)

CCC1CCCSC1:

| bond | radicals formed | bond dissociation enthalpy (eV) |
| --- | --- | --- |
| C-C | methyl radical, [CH3] + [CH2]C1CCCSC1 | 3.872 |
| C-C | ethyl radical, [CH2]C + [CH]1CCCSC1 | 3.767 |
| C-H | [CH2]CC1CCCSC1 + hydrogen atom, [H] | 4.371 |
| C-H | C[CH]C1CCCSC1 + hydrogen atom, [H] | 4.268 |
| C-H | CC[C]1CCCSC1 + hydrogen atom, [H] | 4.182 |
| C-H | CCC1[CH]CCSC1 + hydrogen atom, [H] | 4.298 |
| C-H | CCC1C[CH]CSC1 + hydrogen atom, [H] | 4.250 |
| C-H | CCC1CC[CH]SC1 + hydrogen atom, [H] | 4.045 |
| C-H | CCC1[CH]SCCC1 + hydrogen atom, [H] | 4.049 |

CCC1CCOCN1:

| bond | radicals formed | bond dissociation enthalpy (eV) |
| --- | --- | --- |
| C-C | methyl radical, [CH3] + [CH2]C1CCOCN1 | 3.897 |
| C-C | ethyl radical, [CH2]C + [CH]1CCOCN1 | 3.718 |
| C-H | [CH2]CC1CCOCN1 + hydrogen atom, [H] | 4.389 |
| C-H | C[CH]C1CCOCN1 + hydrogen atom, [H] | 4.312 |
| C-H | CC[C]1CCOCN1 + hydrogen atom, [H] | 4.095 |
| C-H | CCC1[CH]COCN1 + hydrogen atom, [H] | 4.407 |
| C-H | CCC1C[CH]OCN1 + hydrogen atom, [H] | 4.211 |
| C-H | CCC1CCO[CH]N1 + hydrogen atom, [H] | 4.101 |
| N-H | CCC1CCOC[N]1 + hydrogen atom, [H] | 4.277 |

CCC1CNCN(C)C1:

| bond | radicals formed | bond dissociation enthalpy (eV) |
| --- | --- | --- |
| C-C | methyl radical, [CH3] + [CH2]C1CNCN(C)C1 | 3.861 |
| C-C | ethyl radical, [CH2]C + CN1C[CH]CNC1 | 3.897 |
| C-N | CCC1C[N]CNC1 + methyl radical, [CH3] | 3.513 |
| C-H | [CH2]CC1CNCN(C)C1 + hydrogen atom, [H] | 4.375 |
| C-H | C[CH]C1CNCN(C)C1 + hydrogen atom, [H] | 4.266 |
| C-H | CC[C]1CNCN(C)C1 + hydrogen atom, [H] | 4.298 |
| N-H | CCC1C[N]CN(C)C1 + hydrogen atom, [H] | 4.236 |
| C-H | CCC1CN[CH]N(C)C1 + hydrogen atom, [H] | 3.948 |
| C-H | [CH2]N1CNCC(CC)C1 + hydrogen atom, [H] | 4.022 |
| C-H | CCC1[CH]N(C)CNC1 + hydrogen atom, [H] | 3.993 |

CCC1COC1C(C)=O:

| bond | radicals formed | bond dissociation enthalpy (eV) |
| --- | --- | --- |
| C-C | methyl radical, [CH3] + [CH2]C1COC1C(C)=O | 3.879 |
| C-C | ethyl radical, [CH2]C + CC(=O)C1[CH]CO1 | 3.975 |
| C-C | CCC1[CH]OC1 + acetyl radical, C[C]=O | 3.502 |
| C-C | CCC1COC1[C]=O + methyl radical, [CH3] | 3.732 |
| C-H | [CH2]CC1COC1C(C)=O + hydrogen atom, [H] | 4.402 |
| C-H | C[CH]C1COC1C(C)=O + hydrogen atom, [H] | 4.258 |
| C-H | CC[C]1COC1C(C)=O + hydrogen atom, [H] | 4.317 |
| C-H | CCC1[CH]OC1C(C)=O + hydrogen atom, [H] | 4.167 |
| C-H | CCC1CO[C]1C(C)=O + hydrogen atom, [H] | 3.589 |
| C-H | [CH2]C(=O)C1OCC1CC + hydrogen atom, [H] | 4.141 |

CCC1COCCC1O:

| bond | radicals formed | bond dissociation enthalpy (eV) |
| --- | --- | --- |
| C-C | methyl radical, [CH3] + [CH2]C1COCCC1O | 3.850 |
| C-C | ethyl radical, [CH2]C + OC1[CH]COCC1 | 3.873 |
| C-O | CCC1[CH]CCOC1 + hydroxyl radical, [OH] | 4.137 |
| C-H | [CH2]CC1COCCC1O + hydrogen atom, [H] | 4.368 |
| C-H | C[CH]C1COCCC1O + hydrogen atom, [H] | 4.292 |
| C-H | CC[C]1COCCC1O + hydrogen atom, [H] | 4.310 |
| C-H | CCC1[CH]OCCC1O + hydrogen atom, [H] | 4.154 |
| C-H | CCC1CO[CH]CC1O + hydrogen atom, [H] | 4.162 |
| C-H | CCC1COC[CH]C1O + hydrogen atom, [H] | 4.397 |
| C-H | CCC1COCC[C]1O + hydrogen atom, [H] | 4.094 |
| O-H | CCC1COCCC1[O] + hydrogen atom, [H] | 4.565 |

CCC1COCS1:

| bond | radicals formed | bond dissociation enthalpy (eV) |
| --- | --- | --- |
| C-C | methyl radical, [CH3] + [CH2]C1COCS1 | 3.866 |
| C-C | ethyl radical, [CH2]C + [CH]1COCS1 | 3.569 |
| C-H | [CH2]CC1COCS1 + hydrogen atom, [H] | 4.413 |
| C-H | C[CH]C1COCS1 + hydrogen atom, [H] | 4.234 |
| C-H | CC[C]1COCS1 + hydrogen atom, [H] | 4.013 |
| C-H | CCC1[CH]OCS1 + hydrogen atom, [H] | 4.130 |
| C-H | CCC1CO[CH]S1 + hydrogen atom, [H] | 3.943 |

CCC1NCCCO1:

| bond | radicals formed | bond dissociation enthalpy (eV) |
| --- | --- | --- |
| C-C | methyl radical, [CH3] + [CH2]C1NCCCO1 | 3.944 |
| C-C | ethyl radical, [CH2]C + [CH]1NCCCO1 | 3.771 |
| C-H | [CH2]CC1NCCCO1 + hydrogen atom, [H] | 4.399 |
| C-H | C[CH]C1NCCCO1 + hydrogen atom, [H] | 4.334 |
| C-H | CC[C]1NCCCO1 + hydrogen atom, [H] | 4.072 |
| N-H | CCC1[N]CCCO1 + hydrogen atom, [H] | 4.276 |
| C-H | CCC1N[CH]CCO1 + hydrogen atom, [H] | 4.088 |
| C-H | CCC1NC[CH]CO1 + hydrogen atom, [H] | 4.377 |
| C-H | CCC1NCC[CH]O1 + hydrogen atom, [H] | 4.155 |

CCC1OCCCC1F:

| bond | radicals formed | bond dissociation enthalpy (eV) |
| --- | --- | --- |
| C-C | methyl radical, [CH3] + [CH2]C1OCCCC1F | 3.941 |
| C-C | ethyl radical, [CH2]C + FC1[CH]OCCC1 | 3.775 |
| C-F | CCC1[CH]CCCO1 + fluorine atom, [F] | 5.009 |
| C-H | [CH2]CC1OCCCC1F + hydrogen atom, [H] | 4.416 |
| C-H | C[CH]C1OCCCC1F + hydrogen atom, [H] | 4.345 |
| C-H | CC[C]1OCCCC1F + hydrogen atom, [H] | 4.110 |
| C-H | CCC1O[CH]CCC1F + hydrogen atom, [H] | 4.193 |
| C-H | CCC1OC[CH]CC1F + hydrogen atom, [H] | 4.350 |
| C-H | CCC1OCC[CH]C1F + hydrogen atom, [H] | 4.343 |
| C-H | CCC1OCCC[C]1F + hydrogen atom, [H] | 4.336 |